Calculated forces (±9 meV/Å), one bond to hydrogen stretched or pressed. Atoms in the order of the SMILES, hydrogens last

molecule                      bond    relaxed length (Å)  length (Å)  force on H, away from its neighbour (meV/Å)  energy above the relaxed shape (meV)
CC(=O)NCN(C)/C=C/c1ccc(F)cc1  C5–H22  1.086               1.412       -4653                                        1022